**Calculated conformers (gas phase, atoms numbered as in the SMILES, hydrogens last, ±0.1 kcal/mol)**

**CC(=O)Nc1nsc(OC(=O)O)n1**

| conformer | shape | ΔE (kcal/mol) |
| --- | --- | --- |
| 1 | C1-C2-N4-C5 -1°; C2-N4-C5-N6 1°; S7-C8-O9-C10 0°; C8-O9-C10-O11 0°; O9-C10-O12-H18 0° | 0.00 |
| 2 | C1-C2-N4-C5 3°; C2-N4-C5-N6 173°; S7-C8-O9-C10 0°; C8-O9-C10-O11 0°; O9-C10-O12-H18 0° | 1.08 |
| 3 | C1-C2-N4-C5 1°; C2-N4-C5-N6 -1°; S7-C8-O9-C10 180°; C8-O9-C10-O11 180°; O9-C10-O12-H18 1°; hydrogen bond O12-H···N13 1.71 Å | 1.88 |
| 4 | C1-C2-N4-C5 -180°; C2-N4-C5-N6 180°; S7-C8-O9-C10 180°; C8-O9-C10-O11 -180°; O9-C10-O12-H18 0°; hydrogen bond O12-H···N13 1.69 Å | 2.47 |
| 5 | C1-C2-N4-C5 0°; C2-N4-C5-N6 179°; S7-C8-O9-C10 -180°; C8-O9-C10-O11 -180°; O9-C10-O12-H18 0°; hydrogen bond O12-H···N13 1.69 Å | 2.91 |

**CC(=O)Nc1nscc1[C@H](C)[C@H]1S[C@H](C(N)=O)N[C@]1(Br)C(=O)O**

| conformer | shape | ΔE (kcal/mol) |
| --- | --- | --- |
| 1 | C1-C2-N4-C5 -176°; C2-N4-C5-N6 104°; C8-C9-C10-C11 59°; C9-C10-C12-S13 91°; S13-C14-C15-N16 82°; hydrogen bond N18-H···O17 2.14 Å; hydrogen bond O23-H···O3 2.04 Å | 0.00 |
| 2 | C1-C2-N4-C5 -168°; C2-N4-C5-N6 114°; C8-C9-C10-C11 84°; C9-C10-C12-S13 92°; S13-C14-C15-N16 83°; hydrogen bond N18-H···O17 2.17 Å; hydrogen bond O23-H···O3 2.19 Å | 1.18 |
| 3 | C1-C2-N4-C5 172°; C2-N4-C5-N6 -130°; C8-C9-C10-C11 8°; C9-C10-C12-S13 69°; S13-C14-C15-N16 -98° | 1.42 |
| 4 | C1-C2-N4-C5 175°; C2-N4-C5-N6 -40°; C8-C9-C10-C11 45°; C9-C10-C12-S13 91°; S13-C14-C15-N16 -98°; hydrogen bond N4-H···O22 1.99 Å | 2.02 |
| 5 | C1-C2-N4-C5 2°; C2-N4-C5-N6 3°; C8-C9-C10-C11 23°; C9-C10-C12-S13 81°; S13-C14-C15-N16 82°; hydrogen bond N4-H···O22 2.07 Å; hydrogen bond N18-H···O17 2.07 Å; hydrogen bond O23-H···N18 2.17 Å | 2.87 |

**CC(=O)Nc1nscc1[C@H](C)[C@H]1S[C@@H](C(N)=O)N[C@]1(Br)C(=O)O**

| conformer | shape | ΔE (kcal/mol) |
| --- | --- | --- |
| 1 | C1-C2-N4-C5 172°; C2-N4-C5-N6 -126°; C8-C9-C10-C11 19°; C9-C10-C12-S13 66°; S13-C14-C15-N16 111° | 0.00 |
| 2 | C1-C2-N4-C5 174°; C2-N4-C5-N6 -123°; C8-C9-C10-C11 61°; C9-C10-C12-S13 -175°; S13-C14-C15-N16 -81°; hydrogen bond N18-H···O17 2.12 Å | 0.92 |
| 3 | C1-C2-N4-C5 -177°; C2-N4-C5-N6 101°; C8-C9-C10-C11 58°; C9-C10-C12-S13 93°; S13-C14-C15-N16 131°; hydrogen bond O23-H···O3 1.94 Å | 1.85 |
| 4 | C1-C2-N4-C5 179°; C2-N4-C5-N6 -52°; C8-C9-C10-C11 51°; C9-C10-C12-S13 96°; S13-C14-C15-N16 -18°; hydrogen bond N4-H···O22 2.00 Å | 2.37 |